# Computed tautomers (gas phase, 298.15 K, from a machine-learned potential, ±0.04 eV)

tautomer A,tautomer B,ΔH (A to B) (eV),ΔG (A to B) (eV),B at equilibrium (%)
C#CC1(CNc2nn[nH]n2)SC(C(=O)OC)CC1NO,C#CC1(CNc2nnn[nH]2)SC(=C(O)OC)CC1NO,1.299,1.216,<1
C#CC1(CNc2nn[nH]n2)SC(C(=O)OC)CC1NO,C#CC1(CN=c2nn[nH][nH]2)SC(=C(O)OC)CC1NO,2.517,2.435,<1
C#CC1(CNc2nn[nH]n2)SC(C(=O)OC)CC1NO,C#CC1(CN=c2[nH]nn[nH]2)SC(=C(O)OC)CC1NO,1.678,1.633,<1
C#CC1(CNc2nn[nH]n2)SC(C(=O)OC)CC1NO,C#CC1(CNc2nnn[nH]2)SC(C(=O)OC)CC1NO,0.049,0.030,23
O=C(O)C(NOC(F)(F)F)B(O)O,OB(O)C(NOC(F)(F)F)=C(O)O,0.462,0.497,<1